Vibrations of CC(=O)NC(=O)Cc1ccco1, C8H9NO3, computed (gas phase, harmonic)

Vibrational wavenumbers, cm⁻¹: 31, 44, 76, 81, 127, 198, 201, 271, 303, 388, 402, 528, 555, 587, 608, 642, 692, 734, 750, 782, 826, 854, 884, 899, 924, 960, 993, 1032, 1048, 1067, 1096, 1155, 1182, 1242, 1252, 1289, 1306, 1330, 1418, 1422, 1458, 1460, 1481, 1527, 1553, 1650, 1774, 1790, 3052, 3070, 3145, 3147, 3180, 3261, 3272, 3297, 3568
Zero-point energy: 102.7 kcal/mol
Entropy at 298.15 K (vibrations below 60 cm^-1 counted as 60): 444.6 J/(mol K)
Rotational constants (GHz): 1.736, 0.574, 0.470